Geometry of N#C[C@@H]1CC[C@H]2CCSC[C@H]2CC1, C11H17NS, computed (isolated molecules, Å, at the energy minimum)

Rotational constants (GHz): 1.735, 0.380, 0.337

30
N#C[C@@H]1CC[C@H]2CCSC[C@H]2CC1 C11H17NS
H -1.1058 1.4019 -1.6578
H 1.6441 -2.2626 -1.2368
C 0.7089 0.1990 -1.4944
H -0.6529 -1.4564 -1.3940
H 1.0049 0.3468 1.3824
H -0.1112 -3.7266 -0.2151
C -0.0277 1.5374 -1.5511
H 1.7016 0.3803 -1.0694
N -0.5076 4.8831 -0.8436
H -1.4337 2.1373 0.9436
C -0.1520 3.8060 -0.6172
C 0.6061 -3.1800 0.4012
H 0.8869 -0.1509 -2.5126
H -2.0564 -2.2169 0.5822
H -2.0196 -1.2654 2.0656
H -1.6641 0.0736 0.0461
C 1.1251 -1.9508 -0.3254
C -0.0707 0.5367 1.3793
C -0.8044 -0.4573 0.4702
H 1.8666 -1.4579 0.3081
H 0.3021 2.0791 -2.4380
H 1.3582 2.4570 -0.2106
H 0.0165 2.6547 1.7772
H -0.3981 0.3890 2.4099
H 1.4199 -3.8591 0.6501
C -0.3527 1.9867 0.9977
C 0.2713 2.4293 -0.3331
C 0.0400 -0.9439 -0.7159
S -0.1855 -2.7398 1.9621
C -1.4098 -1.6302 1.2392